Calculated conformers of CN(C)COC(=O)CCc1ccccc1 (gas phase, atoms numbered as in the SMILES, hydrogens last, ±0.004 eV)

conformer  shape                                                                                     ΔE (eV)
1          C1-N2-C4-O5 61°; N2-C4-O5-C6 102°; C4-O5-C6-O7 6°; O5-C6-C8-C9 141°; C6-C8-C9-C10 -60°    0.000
2          C1-N2-C4-O5 64°; N2-C4-O5-C6 161°; C4-O5-C6-O7 5°; O5-C6-C8-C9 113°; C6-C8-C9-C10 -60°    0.027
3          C1-N2-C4-O5 -69°; N2-C4-O5-C6 102°; C4-O5-C6-O7 2°; O5-C6-C8-C9 50°; C6-C8-C9-C10 53°     0.030
4          C1-N2-C4-O5 -66°; N2-C4-O5-C6 179°; C4-O5-C6-O7 -1°; O5-C6-C8-C9 -147°; C6-C8-C9-C10 67°  0.062
5          C1-N2-C4-O5 65°; N2-C4-O5-C6 -179°; C4-O5-C6-O7 2°; O5-C6-C8-C9 51°; C6-C8-C9-C10 60°     0.082